Computed bonds broken and formed (gas phase, 298.15 K, bond dissociation enthalpies in kJ/mol, from a machine-learned potential, ±2 kJ/mol)

CC(=O)NC=CCc1ccc(Cl)cc1 + ClCl -> O=C(CCl)NC=CCc1ccc(Cl)cc1 + Cl; broken C-H in CC(=O)NC=CCc1ccc(Cl)cc1 411.5, Cl-Cl in ClCl 242.0; formed C-Cl in O=C(CCl)NC=CCc1ccc(Cl)cc1 335.7, H-Cl in Cl 431.1; ΔH 653.5 - 766.8 = -113.3 kJ/mol

CC(=O)NCC=CC#N + BrBr -> CC(=O)NCBr + N#CC=CBr; broken C-C in CC(=O)NCC=CC#N 409.0, Br-Br in BrBr 192.5; formed C-Br in CC(=O)NCBr 269.9, C-Br in N#CC=CBr 338.3; ΔH 601.5 - 608.2 = -6.7 kJ/mol